# Computed deprotonation enthalpies (isolated molecules, 298.15 K, from a machine-learned potential, ±0.02 eV)

## CS(=O)(=O)C=NCF

{"ion_formed": "[CH2-]S(=O)(=O)C=NCF", "atom": "C", "deprotonation_enthalpy_ev": 15.338}

## CS(=O)(=O)CN=CCO

{"ion_formed": "CS(=O)(=O)[CH-]N=CCO", "atom": "C", "deprotonation_enthalpy_ev": 15.359}
{"ion_formed": "CS(=O)(=O)CN=CC[O-]", "atom": "O", "deprotonation_enthalpy_ev": 15.378}
{"ion_formed": "[CH2-]S(=O)(=O)CN=CCO", "atom": "C", "deprotonation_enthalpy_ev": 15.663}

## CS(=O)(=O)CN=CN

{"ion_formed": "CS(=O)(=O)CN=C[NH-]", "atom": "N", "deprotonation_enthalpy_ev": 15.170}
{"ion_formed": "[CH2-]S(=O)(=O)CN=CN", "atom": "C", "deprotonation_enthalpy_ev": 15.802}
{"ion_formed": "CS(=O)(=O)[CH-]N=CN", "atom": "C", "deprotonation_enthalpy_ev": 15.831}